A relaxed molecule, calculated positions (Å). Atoms in the order of the SMILES, hydrogens last

**NCCOCc1ccc([N+](=O)[O-])cc1**

Bonds of each atom but hydrogen, with their lengths:
N1: C2 1.46, H15 1.01, H16 1.01
C2: N1 1.46, C3 1.50, H17 1.09, H18 1.08
C3: C2 1.50, O4 1.43, H19 1.10, H20 1.09
O4: C3 1.43, C5 1.40
C5: O4 1.40, C6 1.51, H21 1.09, H22 1.10
C6: C5 1.51, C7 1.39, C14 1.40
C7: C6 1.39, C8 1.38, H23 1.08
C8: C7 1.38, C9 1.39, H24 1.07
C9: C8 1.39, N10 1.46, C13 1.39
N10: C9 1.46, O11 1.23, O12 1.23
O11: N10 1.23
O12: N10 1.23
C13: C9 1.39, C14 1.39, H25 1.08
C14: C6 1.40, C13 1.39, H26 1.08

Double bond: N10=O11
Aromatic bonds: C6:C7, C6:C14, C7:C8, C8:C9, C9:C13, C13:C14

26
NCCOCc1ccc([N+](=O)[O-])cc1
N -2.36 -3.62 0.95
C -1.53 -2.62 1.62
C -1.46 -1.38 0.78
O -0.80 -1.71 -0.44
C -0.78 -0.65 -1.36
C 0.15 0.47 -0.95
C 1.36 0.18 -0.33
C 2.24 1.19 0.02
C 1.89 2.50 -0.28
N 2.81 3.58 0.08
O 2.48 4.73 -0.19
O 3.86 3.27 0.63
C 0.69 2.83 -0.89
C -0.18 1.80 -1.23
H -1.94 -3.86 0.06
H -2.41 -4.47 1.50
H -0.51 -2.96 1.82
H -1.99 -2.37 2.57
H -2.47 -1.02 0.55
H -0.91 -0.59 1.30
H -0.45 -1.08 -2.30
H -1.79 -0.25 -1.51
H 1.60 -0.85 -0.11
H 3.18 0.99 0.50
H 0.45 3.86 -1.09
H -1.13 2.03 -1.70